**Heats of reaction, computed (isolated molecules, 298.15 K, machine-learned potential, ±0.03 eV)**

| reaction | type | reaction enthalpy (eV) | ΔG (eV) |
| --- | --- | --- | --- |
| N#CCC(=O)C=CCC1CC1 + hydroxylamine, NO ⇌ N#CCC(C=CCC1CC1)=NO + water, O | oxime formation | -0.507 | -0.426 |
| N#CCC(=O)C=CCC1CC1 + water, O ⇌ N#CCC(=O)CC(O)CC1CC1 | addition of water to the C=C bond | -0.403 | 0.104 |